## Calculated proton affinities (gas phase, 298.15 K, ±2 kJ/mol)

### COc1cnnc(F)c1

ion formed: atom; proton affinity (kJ/mol)
- COc1cn[nH+]c(F)c1: N; 911
- COc1c[nH+]nc(F)c1: N; 906
- C[OH+]c1cnnc(F)c1: O; 688

### CC(=O)N[SiH2]OCC=O

- CC(=[OH+])N[SiH2]OCC=O: O; 913

### CCN1CCNCC1

- CC[NH+]1CCNCC1: N; 975
- CCN1CC[NH2+]CC1: N; 951

### N#Cc1ccc(C(=O)C=CCO)cc1

- N#Cc1ccc(C(=[OH+])C=CCO)cc1: O; 853
- [NH+]#Cc1ccc(C(=O)C=CCO)cc1: N; 814